Calculated positions (Å), relaxed molecules. Atoms in the order of the SMILES, hydrogens last

atom  x (Å)   y (Å)   z (Å)
C1    -0.919  0.266   3.413
C2    -0.108  -0.242  2.495
O3    0.302   0.542   1.437
C4    1.085   -0.056  0.492
O5    1.444   -1.201  0.558
C6    1.361   0.883   -0.631
P7    0.182   0.690   -2.064
C8    0.445   -1.076  -2.478
C9    -1.423  0.563   -1.183
H10   -1.274  1.283   3.354
H11   -1.232  -0.353  4.238
H12   0.282   -1.247  2.494
H13   1.299   1.915   -0.291
H14   2.358   0.686   -1.021
H15   -0.306  -1.364  -3.214
H16   0.371   -1.729  -1.609
H17   1.426   -1.202  -2.934
H18   -1.635  1.497   -0.665
H19   -1.455  -0.255  -0.463
H20   -2.203  0.403   -1.928

SMILES: C=COC(=O)CP(C)C

---

atom  x (Å)   y (Å)   z (Å)
C1    2.704   1.074   3.972
C2    1.838   0.754   2.800
O3    1.678   -0.298  2.267
O4    1.193   1.911   2.374
C5    0.388   1.761   1.338
C6    -0.350  1.660   0.398
C7    -1.231  1.467   -0.751
C8    -1.125  0.091   -1.378
C9    -0.402  -0.942  -0.792
C10   -0.349  -2.198  -1.392
C11   -1.023  -2.413  -2.584
Cl12  -0.963  -3.973  -3.335
C13   -1.748  -1.393  -3.189
C14   -1.792  -0.147  -2.580
H15   2.092   1.476   4.777
H16   3.428   1.837   3.694
H17   3.211   0.174   4.298
H18   -2.264  1.637   -0.441
H19   -1.007  2.221   -1.507
H20   0.129   -0.773  0.135
H21   0.212   -3.001  -0.938
H22   -2.264  -1.577  -4.120
H23   -2.354  0.650   -3.048

SMILES: CC(=O)OC#CCc1ccc(Cl)cc1

---

atom  x (Å)   y (Å)   z (Å)
C1    -0.360  3.240   0.716
C2    0.566   2.497   0.920
C3    1.668   1.578   1.196
F4    2.496   1.503   0.083
C5    1.195   0.171   1.553
C6    0.338   -0.450  0.486
C7    -1.052  -0.424  0.589
C8    -1.849  -0.967  -0.408
C9    -1.253  -1.544  -1.529
C10   -2.070  -2.108  -2.564
N11   -2.731  -2.562  -3.401
C12   0.138   -1.578  -1.644
C13   0.922   -1.033  -0.639
H14   -1.168  3.901   0.524
H15   2.275   1.974   2.011
H16   2.086   -0.432  1.724
H17   0.646   0.234   2.492
H18   -1.515  0.027   1.456
H19   -2.926  -0.948  -0.324
H20   0.593   -2.028  -2.513
H21   1.999   -1.052  -0.729

SMILES: C#C[C@H](F)Cc1ccc(C#N)cc1

---

atom  x (Å)   y (Å)   z (Å)
N1    0.456   -1.523  3.254
C2    -0.303  -1.602  2.006
C3    0.647   -1.786  0.866
C4    0.731   -1.048  -0.244
C5    -0.143  0.119   -0.619
C6    -1.215  -0.389  -1.565
O7    -1.295  -0.074  -2.724
C8    0.653   1.238   -1.266
C9    -0.193  2.459   -1.493
O10   -1.244  2.689   -0.952
O11   0.381   3.311   -2.361
H12   1.015   -0.680  3.266
H13   -0.169  -1.473  4.047
H14   -0.945  -2.482  2.071
H15   -0.960  -0.744  1.834
H16   1.349   -2.602  0.995
H17   1.477   -1.320  -0.984
H18   -0.664  0.499   0.261
H19   -1.920  -1.113  -1.120
H20   1.484   1.532   -0.623
H21   1.074   0.924   -2.219
H22   -0.215  4.068   -2.434

SMILES: NC/C=C\[C@H](C=O)CC(=O)O

---

atom  x (Å)   y (Å)   z (Å)
C1    2.486   -3.688  -2.182
P2    0.841   -3.843  -2.981
C3    -0.215  -3.939  -1.486
C4    0.576   -2.081  -3.463
O5    0.760   -1.137  -2.389
C6    -0.360  -0.666  -1.812
O7    -1.479  -0.959  -2.152
C8    -0.015  0.253   -0.707
C9    -0.994  0.836   -0.005
C10   -0.829  1.770   1.109
C11   -1.975  2.309   1.700
C12   -1.885  3.202   2.759
C13   -0.626  3.549   3.219
N14   -0.515  4.493   4.338
O15   -1.552  4.907   4.834
O16   0.608   4.806   4.703
C17   0.535   3.035   2.660
C18   0.426   2.143   1.606
H19   2.729   -4.634  -1.697
H20   2.507   -2.892  -1.440
H21   3.246   -3.496  -2.938
H22   -1.263  -3.842  -1.764
H23   -0.068  -4.915  -1.026
H24   0.032   -3.168  -0.754
H25   -0.422  -1.965  -3.877
H26   1.314   -1.818  -4.218
H27   1.035   0.420   -0.519
H28   -2.012  0.598   -0.291
H29   -2.947  2.025   1.324
H30   -2.761  3.625   3.224
H31   1.494   3.334   3.053
H32   1.327   1.737   1.170

SMILES: CP(C)COC(=O)/C=C/c1ccc([N+](=O)[O-])cc1

---

atom  x (Å)   y (Å)   z (Å)
N1    -1.527  1.386   -1.267
C2    -1.348  0.476   -1.955
C3    -1.134  -0.712  -2.782
C4    -0.010  -1.602  -2.242
S5    -0.254  -2.026  -0.510
C6    0.803   -0.770  0.223
O7    1.531   -0.075  -0.438
C8    0.677   -0.701  1.723
C9    1.024   0.676   2.278
C10   0.188   1.789   1.665
O11   -1.190  1.456   1.737
H12   -0.902  -0.393  -3.799
H13   -2.073  -1.262  -2.812
H14   0.953   -1.097  -2.306
H15   0.028   -2.525  -2.816
H16   -0.339  -0.978  1.997
H17   1.348   -1.462  2.134
H18   2.077   0.898   2.107
H19   0.863   0.650   3.357
H20   0.484   1.944   0.627
H21   0.372   2.716   2.210
H22   -1.570  1.612   0.868

SMILES: N#CCCSC(=O)CCCO